Calculated bond strengths (isolated molecules, 298.15 K, some bonds left out, ±0.02 eV)

N#CCOC(=O)C(N)C(N)=O:

| bond | radicals formed | bond dissociation enthalpy (eV) |
| --- | --- | --- |
| N-H | N#CCOC(=O)C(N)C([NH])=O + hydrogen atom ([H]) | 5.045 |
| C-C | [C]#N + [CH2]OC(=O)C(N)C(N)=O | 4.988 |
| C-N | N#CCOC(=O)C(N)[C]=O + amino radical ([NH2]) | 4.474 |
| N-H | N#CCOC(=O)C([NH])C(N)=O + hydrogen atom ([H]) | 4.453 |
| C-O | N#CC[O] + NC(=O)C(N)[C]=O | 4.403 |
| C-H | N#C[CH]OC(=O)C(N)C(N)=O + hydrogen atom ([H]) | 3.972 |
| C-H | N#CCOC(=O)[C](N)C(N)=O + hydrogen atom ([H]) | 3.553 |
| C-N | N#CCOC(=O)[CH]C(N)=O + amino radical ([NH2]) | 3.470 |
| C-O | [CH2]C#N + NC(=O)C(N)C([O])=O | 3.382 |
| C-C | N#CCO[C]=O + N[CH]C(N)=O | 3.358 |

N#CCOC(=O)C(N)C1CC1:

| bond | radicals formed | bond dissociation enthalpy (eV) |
| --- | --- | --- |
| C-C | [C]#N + [CH2]OC(=O)C(N)C1CC1 | 4.958 |
| C-H | N#CCOC(=O)C(N)C1[CH]C1 + hydrogen atom ([H]) | 4.736 |
| C-H | N#CCOC(=O)C(N)[C]1CC1 + hydrogen atom ([H]) | 4.667 |
| N-H | N#CCOC(=O)C([NH])C1CC1 + hydrogen atom ([H]) | 4.419 |
| C-O | N#CC[O] + NC([C]=O)C1CC1 | 4.333 |
| C-H | N#C[CH]OC(=O)C(N)C1CC1 + hydrogen atom ([H]) | 3.926 |
| C-C | N#CCO[C]=O + N[CH]C1CC1 | 3.796 |
| C-H | N#CCOC(=O)[C](N)C1CC1 + hydrogen atom ([H]) | 3.350 |
| C-N | N#CCOC(=O)[CH]C1CC1 + amino radical ([NH2]) | 3.301 |

N#CCOC(=O)C(N)C=O:

| bond | radicals formed | bond dissociation enthalpy (eV) |
| --- | --- | --- |
| C-C | [C]#N + [CH2]OC(=O)C(N)C=O | 4.929 |
| N-H | N#CCOC(=O)C([NH])C=O + hydrogen atom ([H]) | 4.501 |
| C-O | N#CC[O] + NC([C]=O)C=O | 4.312 |
| C-H | N#C[CH]OC(=O)C(N)C=O + hydrogen atom ([H]) | 3.952 |
| C-H | N#CCOC(=O)C(N)[C]=O + hydrogen atom ([H]) | 3.949 |
| C-N | N#CCOC(=O)[CH]C=O + amino radical ([NH2]) | 3.373 |
| C-H | N#CCOC(=O)[C](N)C=O + hydrogen atom ([H]) | 2.950 |
| C-C | N#CCO[C]=O + N[CH]C=O | 2.949 |

N#CCOC(=O)C(N)Cl:

| bond | radicals formed | bond dissociation enthalpy (eV) |
| --- | --- | --- |
| C-C | [C]#N + [CH2]OC(=O)C(N)Cl | 4.935 |
| N-H | N#CCOC(=O)C([NH])Cl + hydrogen atom ([H]) | 4.635 |
| C-O | N#CC[O] + NC(Cl)[C]=O | 4.366 |
| C-H | N#C[CH]OC(=O)C(N)Cl + hydrogen atom ([H]) | 3.955 |
| C-C | N#CCO[C]=O + N[CH]Cl | 3.816 |
| C-H | N#CCOC(=O)[C](N)Cl + hydrogen atom ([H]) | 3.613 |
| C-N | N#CCOC(=O)[CH]Cl + amino radical ([NH2]) | 3.606 |
| C-O | [CH2]C#N + NC(Cl)C([O])=O | 3.417 |

N#CCOC(=O)C(N)F:

| bond | radicals formed | bond dissociation enthalpy (eV) |
| --- | --- | --- |
| C-C | [C]#N + [CH2]OC(=O)C(N)F | 4.935 |
| N-H | N#CCOC(=O)C([NH])F + hydrogen atom ([H]) | 4.618 |
| C-O | N#CC[O] + NC(F)[C]=O | 4.327 |
| C-H | N#C[CH]OC(=O)C(N)F + hydrogen atom ([H]) | 3.955 |
| C-C | N#CCO[C]=O + N[CH]F | 3.946 |
| C-N | N#CCOC(=O)[CH]F + amino radical ([NH2]) | 3.834 |
| C-H | N#CCOC(=O)[C](N)F + hydrogen atom ([H]) | 3.774 |
| C-O | [CH2]C#N + NC(F)C([O])=O | 3.393 |

N#CCOC(=O)C(N)N:

| bond | radicals formed | bond dissociation enthalpy (eV) |
| --- | --- | --- |
| C-C | [C]#N + [CH2]OC(=O)C(N)N | 4.968 |
| N-H | N#CCOC(=O)C([NH])N + hydrogen atom ([H]) | 4.456 |
| C-O | N#CC[O] + NC(N)[C]=O | 4.318 |
| C-H | N#C[CH]OC(=O)C(N)N + hydrogen atom ([H]) | 3.955 |
| C-C | N#CCO[C]=O + N[CH]N | 3.791 |
| C-H | N#CCOC(=O)[C](N)N + hydrogen atom ([H]) | 3.262 |

N#CCOC(=O)C(N)S:

| bond | radicals formed | bond dissociation enthalpy (eV) |
| --- | --- | --- |
| C-C | [C]#N + [CH2]OC(=O)C(N)S | 4.987 |
| N-H | N#CCOC(=O)C([NH])S + hydrogen atom ([H]) | 4.430 |
| C-O | N#CC[O] + NC(S)[C]=O | 4.367 |
| C-H | N#C[CH]OC(=O)C(N)S + hydrogen atom ([H]) | 3.949 |
| S-H | N#CCOC(=O)C(N)[S] + hydrogen atom ([H]) | 3.843 |
| C-C | N#CCO[C]=O + N[CH]S | 3.666 |
| C-H | N#CCOC(=O)[C](N)S + hydrogen atom ([H]) | 3.393 |
| C-N | N#CCOC(=O)[CH]S + amino radical ([NH2]) | 3.120 |

N#CCOC(=O)C(N)c1ccccc1:

| bond | radicals formed | bond dissociation enthalpy (eV) |
| --- | --- | --- |
| C-C | [C]#N + [CH2]OC(=O)C(N)c1ccccc1 | 4.963 |
| C-H | N#CCOC(=O)C(N)c1cc[c]cc1 + hydrogen atom ([H]) | 4.901 |
| C-H | N#CCOC(=O)C(N)c1[c]cccc1 + hydrogen atom ([H]) | 4.900 |
| C-H | N#CCOC(=O)C(N)c1c[c]ccc1 + hydrogen atom ([H]) | 4.896 |
| N-H | N#CCOC(=O)C([NH])c1ccccc1 + hydrogen atom ([H]) | 4.399 |
| C-O | N#CC[O] + NC([C]=O)c1ccccc1 | 4.350 |
| C-H | N#C[CH]OC(=O)C(N)c1ccccc1 + hydrogen atom ([H]) | 3.939 |
| C-O | [CH2]C#N + NC(C([O])=O)c1ccccc1 | 3.327 |
| C-C | N#CCO[C]=O + N[CH]c1ccccc1 | 3.287 |
| C-H | N#CCOC(=O)[C](N)c1ccccc1 + hydrogen atom ([H]) | 3.201 |
| C-N | N#CCOC(=O)[CH]c1ccccc1 + amino radical ([NH2]) | 3.023 |